**Conformers (computed, gas phase, atoms numbered as in the SMILES, hydrogens last, ±0.004 eV)**

CS[C@@H]1OCC[C@@H]1NC(=O)CN(C)c1cccnn1:

| conformer | shape | energy above the lowest (eV) |
| --- | --- | --- |
| 1 | C1-S2-C3-O4 -58°; C6-C7-N8-C9 178°; C7-N8-C9-O10 -9°; N8-C9-C11-N12 -83°; C9-C11-N12-C13 -74°; hydrogen bond N8-H···N19 2.06 Å | 0.000 |
| 2 | C1-S2-C3-O4 -59°; C6-C7-N8-C9 171°; C7-N8-C9-O10 2°; N8-C9-C11-N12 82°; C9-C11-N12-C13 78°; hydrogen bond N8-H···N19 2.12 Å | 0.119 |
| 3 | C1-S2-C3-O4 -174°; C6-C7-N8-C9 86°; C7-N8-C9-O10 -12°; N8-C9-C11-N12 -148°; C9-C11-N12-C13 -87° | 0.154 |
| 4 | C1-S2-C3-O4 -135°; C6-C7-N8-C9 101°; C7-N8-C9-O10 0°; N8-C9-C11-N12 -21°; C9-C11-N12-C13 125° | 0.212 |
| 5 | C1-S2-C3-O4 -142°; C6-C7-N8-C9 106°; C7-N8-C9-O10 -1°; N8-C9-C11-N12 15°; C9-C11-N12-C13 79° | 0.214 |

CS[C@@H]1OCC[C@H]1NC(=O)CN(C)c1cccnn1:

| conformer | shape | energy above the lowest (eV) |
| --- | --- | --- |
| 1 | C1-S2-C3-O4 -162°; C6-C7-N8-C9 -179°; C7-N8-C9-O10 12°; N8-C9-C11-N12 84°; C9-C11-N12-C13 76°; hydrogen bond N8-H···N19 2.06 Å | 0.000 |
| 2 | C1-S2-C3-O4 -180°; C6-C7-N8-C9 -125°; C7-N8-C9-O10 9°; N8-C9-C11-N12 90°; C9-C11-N12-C13 77°; hydrogen bond N8-H···N19 2.14 Å | 0.078 |
| 3 | C1-S2-C3-O4 -63°; C6-C7-N8-C9 60°; C7-N8-C9-O10 6°; N8-C9-C11-N12 83°; C9-C11-N12-C13 75°; hydrogen bond N8-H···N19 2.14 Å | 0.088 |
| 4 | C1-S2-C3-O4 -161°; C6-C7-N8-C9 -180°; C7-N8-C9-O10 11°; N8-C9-C11-N12 18°; C9-C11-N12-C13 -97° | 0.132 |
| 5 | C1-S2-C3-O4 -69°; C6-C7-N8-C9 56°; C7-N8-C9-O10 -5°; N8-C9-C11-N12 -11°; C9-C11-N12-C13 123° | 0.150 |

CS[C@@H]1OCC[C@@]2(Cl)SCCCC[C@@]12N:

| conformer | shape | energy above the lowest (eV) |
| --- | --- | --- |
| 1 | C1-S2-C3-O4 -74°; C13-C14-N15-H32 -71°; S2 on C3 equatorial; Cl8 on C7 equatorial; S9 on C7 axial; C13 on C14 equatorial; N15 on C14 axial | 0.000 |
| 2 | C1-S2-C3-O4 50°; C13-C14-N15-H32 -68°; S2 on C3 equatorial; Cl8 on C7 equatorial; S9 on C7 axial; C13 on C14 equatorial; N15 on C14 axial | 0.059 |
| 3 | C1-S2-C3-O4 -54°; C13-C14-N15-H32 -48°; S2 on C3 equatorial; Cl8 on C7 equatorial; S9 on C7 axial; C13 on C14 equatorial; N15 on C14 axial | 0.148 |
| 4 | C1-S2-C3-O4 -74°; C13-C14-N15-H32 173°; S2 on C3 axial; Cl8 on C7 axial; S9 on C7 equatorial; C13 on C14 axial; N15 on C14 equatorial | 0.200 |
| 5 | C1-S2-C3-O4 28°; C13-C14-N15-H32 56°; S2 on C3 equatorial; Cl8 on C7 equatorial; S9 on C7 axial; C13 on C14 equatorial; N15 on C14 axial | 0.259 |

CS[C@@H]1OCC[C@@]2(Cl)SCCCC[C@]12N:

| conformer | shape | energy above the lowest (eV) |
| --- | --- | --- |
| 1 | C1-S2-C3-O4 -70°; C13-C14-N15-H32 -162°; S2 on C3 axial; Cl8 on C7 axial; S9 on C7 equatorial; C13 on C14 equatorial; N15 on C14 axial | 0.000 |
| 2 | C1-S2-C3-O4 -73°; C13-C14-N15-H32 80°; S2 on C3 axial; Cl8 on C7 axial; S9 on C7 equatorial; C13 on C14 equatorial; N15 on C14 axial | 0.022 |
| 3 | C1-S2-C3-O4 -70°; C13-C14-N15-H32 -55°; S2 on C3 axial; Cl8 on C7 axial; S9 on C7 equatorial; C13 on C14 equatorial; N15 on C14 axial | 0.167 |

CS[C@@H]1OCC[C@@]2(NC(C)=O)OCO[C@@H]12:

| conformer | shape | energy above the lowest (eV) |
| --- | --- | --- |
| 1 | C1-S2-C3-O4 -57°; C6-C7-N8-C9 179°; C7-N8-C9-C10 -179° | 0.000 |
| 2 | C1-S2-C3-O4 56°; C6-C7-N8-C9 -67°; C7-N8-C9-C10 178°; S2 on C3 equatorial; N8 on C7 equatorial; O12 on C7 axial; O14 on C15 equatorial | 0.014 |
| 3 | C1-S2-C3-O4 -65°; C6-C7-N8-C9 55°; C7-N8-C9-C10 168°; S2 on C3 equatorial; N8 on C7 equatorial; O12 on C7 axial; O14 on C15 equatorial | 0.039 |
| 4 | C1-S2-C3-O4 55°; C6-C7-N8-C9 54°; C7-N8-C9-C10 168°; S2 on C3 equatorial; N8 on C7 equatorial; O12 on C7 axial; O14 on C15 equatorial | 0.069 |
| 5 | C1-S2-C3-O4 -155°; C6-C7-N8-C9 -66°; C7-N8-C9-C10 179°; S2 on C3 equatorial; N8 on C7 equatorial; O12 on C7 axial; O14 on C15 equatorial | 0.120 |

CS[C@@H]1OCC[C@@]2(NC(C)=O)OCO[C@H]12:

| conformer | shape | energy above the lowest (eV) |
| --- | --- | --- |
| 1 | C1-S2-C3-O4 -81°; C6-C7-N8-C9 48°; C7-N8-C9-C10 170°; S2 on C3 axial; N8 on C7 axial; O12 on C7 equatorial; O14 on C15 equatorial | 0.000 |
| 2 | C1-S2-C3-O4 -57°; C6-C7-N8-C9 69°; C7-N8-C9-C10 0°; S2 on C3 axial; N8 on C7 axial; O12 on C7 equatorial; O14 on C15 equatorial | 0.151 |
| 3 | C1-S2-C3-O4 -158°; C6-C7-N8-C9 79°; C7-N8-C9-C10 0°; S2 on C3 axial; N8 on C7 axial; O12 on C7 equatorial; O14 on C15 equatorial | 0.186 |
| 4 | C1-S2-C3-O4 -55°; C6-C7-N8-C9 58°; C7-N8-C9-C10 -175° | 0.188 |
| 5 | C1-S2-C3-O4 -55°; C6-C7-N8-C9 59°; C7-N8-C9-C10 180° | 0.188 |